Calculated binding of pairs of molecules (isolated molecules, best geometry found, against the relaxed molecules far apart, machine-learned potential, ±0.4 kJ/mol):

| pair | energy gained on contact (kJ/mol) |
| --- | --- |
| CC(=O)SCN with fluoroform (FC(F)F) | 8.5 |
| CC#CC1CC1 with fluorobenzene (Fc1ccccc1) | 14.1 |
| O[C@@H]1CCCO1 with pyridine (c1ccncc1) | 14.6 |
| Cl[C@@H]1CCN1 with acetonitrile (CC#N) | 18.9 |
| O=COCCCl with pyridine (c1ccncc1) | 21.4 |
| C#CNC(N)=O with phenol (Oc1ccccc1) | 23.2 |

18
CC(=O)SCN and FC(F)F, energy gained on contact 8.5 kJ/mol
C -0.447 -0.261 2.553
C -0.371 -0.593 1.087
O 0.565 -1.182 0.591
S -1.739 -0.015 0.138
C -1.190 -0.538 -1.541
N -2.111 -0.152 -2.570
H 0.187 0.606 2.732
H -0.058 -1.099 3.125
H -1.462 -0.028 2.864
H -0.217 -0.088 -1.713
H -1.075 -1.617 -1.517
H -2.210 0.851 -2.629
H -3.027 -0.554 -2.428
F 2.105 1.546 0.893
C 2.633 0.866 -0.127
F 1.939 1.171 -1.225
F 3.885 1.285 -0.300
H 2.593 -0.199 0.067

25
O[C@@H]1CCCO1 and c1ccncc1, energy gained on contact 14.6 kJ/mol
O -2.259 0.093 0.789
C -2.489 0.820 -0.403
C -1.869 0.047 -1.547
C -0.407 0.491 -1.471
C -0.500 1.905 -0.889
O -1.841 2.059 -0.387
H -2.552 0.652 1.513
H -3.554 1.026 -0.515
H -2.006 -1.025 -1.430
H -2.331 0.367 -2.480
H 0.080 0.483 -2.443
H 0.151 -0.160 -0.802
H -0.354 2.678 -1.643
H 0.212 2.060 -0.080
C 1.617 -2.206 0.870
C 2.742 -1.561 0.374
C 2.904 -0.207 0.642
N 2.035 0.517 1.354
C 0.958 -0.118 1.822
C 0.703 -1.469 1.608
H 1.453 -3.257 0.679
H 3.482 -2.090 -0.209
H 3.770 0.324 0.269
H 0.257 0.485 2.382
H -0.201 -1.914 1.996